Calculated enthalpies of isomers (gas phase, 298.15 K, ±0.2 kcal/mol)

C6H10F3NO3S2:

isomer	ΔH relative to the lowest isomer listed (kcal/mol)
CS(=O)(=O)[C@H]1CN[C@@H](OC(F)(F)F)SC1	0.0
CS(=O)(=O)[C@H]1CN[C@H](OC(F)(F)F)SC1	1.2

C7H12BrN:

isomer	ΔH relative to the lowest isomer listed (kcal/mol)
Br[C@]12CCNC[C@H]1CC2	0.0
Br[C@]12CCNC[C@@H]1CC2	9.6